## Proton affinities, calculated (isolated molecules, 298.15 K, ±2 kJ/mol)

### CC(C)(C)C1CC([N+](=O)[O-])CO1

{"ion_formed": "CC(C)(C)C1CC([N+](=O)[O-])C[OH+]1", "atom": "O", "proton_affinity_kj_per_mol": 824.7}

### CC(=O)NC1=NCCO1

{"ion_formed": "CC(=O)NC1=[NH+]CCO1", "atom": "N", "proton_affinity_kj_per_mol": 972.1}
{"ion_formed": "CC(=[OH+])NC1=NCCO1", "atom": "O", "proton_affinity_kj_per_mol": 919.5}

### CSC1CC(Cl)CCC1C1CC1

{"ion_formed": "C[SH+]C1CC(Cl)CCC1C1CC1", "atom": "S", "proton_affinity_kj_per_mol": 875.4}

### C=CC(CO)NC=CCCO

{"ion_formed": "C=CC(CO)[NH2+]C=CCCO", "atom": "N", "proton_affinity_kj_per_mol": 973.7}
{"ion_formed": "C=CC(C[OH2+])NC=CCCO", "atom": "O", "proton_affinity_kj_per_mol": 886.1}

### O=[N+]([O-])NC1CC(Cc2ccccc2)CO1

{"ion_formed": "O=[N+]([O-])[NH2+]C1CC(Cc2ccccc2)CO1", "atom": "N", "proton_affinity_kj_per_mol": 847.2}
{"ion_formed": "O=[N+]([O-])NC1CC(Cc2ccccc2)C[OH+]1", "atom": "O", "proton_affinity_kj_per_mol": 841.8}

### CC(C)(C)c1ccc2nc(C(=O)O)[nH]c2c1

{"ion_formed": "CC(C)(C)c1ccc2[nH+]c(C(=O)O)[nH]c2c1", "atom": "N", "proton_affinity_kj_per_mol": 939.5}
{"ion_formed": "CC(C)(C)c1ccc2nc(C(O)=[OH+])[nH]c2c1", "atom": "O", "proton_affinity_kj_per_mol": 847.8}
{"ion_formed": "CC(C)(C)c1ccc2nc(C(=O)[OH2+])[nH]c2c1", "atom": "O", "proton_affinity_kj_per_mol": 767.4}

### Cc1ccc(C=CC=NC2CO2)cc1

{"ion_formed": "Cc1ccc(C=CC=[NH+]C2CO2)cc1", "atom": "N", "proton_affinity_kj_per_mol": 961.6}

### O=CCC=CCOP(=O)(O)O

{"ion_formed": "O=CCC=CCOP(O)(O)=[OH+]", "atom": "O", "proton_affinity_kj_per_mol": 902.1}